Enthalpies of isomers of C10H21NOSi (computed, isolated molecules, 298.15 K, ±0.2 kcal/mol)

isomer: ΔH relative to the lowest isomer listed (kcal/mol)
C[Si](C)(C)[C@@H]1CC[C@H](C(N)=O)CC1: 1.0
C[Si](C)(C)[C@@H]1CC[C@@H](C(N)=O)CC1: 0.0